**Computed heats of reaction (gas phase, 298.15 K, ±3 kJ/mol)**

reaction,ΔH (kJ/mol)
C1Cc2nonc2CS1 + ClCl -> ClC1CSCc2nonc21 + Cl,-110
N#Cc1nc2ccc(C3CC3)cc2[nH]1 + O[N+](=O)[O-] -> N#Cc1nc2cc([N+](=O)[O-])c(C3CC3)cc2[nH]1 + O,-110